# Effects of one substituent (computed, gas phase, 298.15 K, ±2 kJ/mol)

## Bond dissociation enthalpy

substituent      molecule                     product                               bond dissociation enthalpy (kJ/mol)
dimethylamino    CN(C)CC(=O)c1cccc(C#N)c1     CN(C)[CH]C(=O)c1cccc(C#N)c1 + [H]     318.7
hydroxy          N#Cc1cccc(C(=O)CO)c1         N#Cc1cccc(C(=O)[CH]O)c1 + [H]         334.5
vinyl            C=CCC(=O)c1cccc(C#N)c1       C=C[CH]C(=O)c1cccc(C#N)c1 + [H]       344.5
cyclopropyl      N#Cc1cccc(C(=O)CC2CC2)c1     N#Cc1cccc(C(=O)[CH]C2CC2)c1 + [H]     367.0
ethyl            CCCC(=O)c1cccc(C#N)c1        CC[CH]C(=O)c1cccc(C#N)c1 + [H]        384.0
bromo            N#Cc1cccc(C(=O)CBr)c1        N#Cc1cccc(C(=O)[CH]Br)c1 + [H]        384.9
tert-butyl       CC(C)(C)CC(=O)c1cccc(C#N)c1  CC(C)(C)[CH]C(=O)c1cccc(C#N)c1 + [H]  385.4
trifluoromethyl  N#Cc1cccc(C(=O)CC(F)(F)F)c1  N#Cc1cccc(C(=O)[CH]C(F)(F)F)c1 + [H]  411.2

## Hydration of the carbonyl group with O

substituent      molecule               product                  reaction enthalpy (kJ/mol)
carboxy          CSC(=O)C(=O)C(=O)O     CSC(=O)C(O)(O)C(=O)O     -61.1
trifluoromethyl  CSC(=O)C(=O)C(F)(F)F   CSC(=O)C(O)(O)C(F)(F)F   -59.9
H                CSC(=O)C=O             CSC(=O)C(O)O             -50.1
fluoromethyl     CSC(=O)C(=O)CF         CSC(=O)C(O)(O)CF         -42.4
cyano            CSC(=O)C(=O)C#N        CSC(=O)C(O)(O)C#N        -40.4
benzyl           CSC(=O)C(=O)Cc1ccccc1  CSC(=O)C(O)(O)Cc1ccccc1  -35.1
ethyl            CCC(=O)C(=O)SC         CCC(O)(O)C(=O)SC         -29.1

## Hydrolysis of the C(=O)-N bond with O

substituent      molecule                     product                          reaction enthalpy (kJ/mol)
fluoro           CSC(F)NC(=O)c1ccccc1         CSC(N)F + O=C(O)c1ccccc1         1.6
bromo            CSC(Br)NC(=O)c1ccccc1        CSC(N)Br + O=C(O)c1ccccc1        4.7
cyano            CSC(C#N)NC(=O)c1ccccc1       CSC(N)C#N + O=C(O)c1ccccc1       11.8
methoxycarbonyl  COC(=O)C(NC(=O)c1ccccc1)SC   COC(=O)C(N)SC + O=C(O)c1ccccc1   12.9
mercapto         CSC(S)NC(=O)c1ccccc1         CSC(N)S + O=C(O)c1ccccc1         13.3
phenyl           CSC(NC(=O)c1ccccc1)c1ccccc1  CSC(N)c1ccccc1 + O=C(O)c1ccccc1  17.6
ethynyl          C#CC(NC(=O)c1ccccc1)SC       C#CC(N)SC + O=C(O)c1ccccc1       18.4
vinyl            C=CC(NC(=O)c1ccccc1)SC       C=CC(N)SC + O=C(O)c1ccccc1       19.0